A relaxed molecule: computed positions (Å); atoms in the order of the SMILES, hydrogens last

24
C7H13NO3
C 1.588 2.034 0.834
O 1.259 0.675 0.620
C 1.540 0.275 -0.703
C 1.089 -1.163 -0.850
C -0.381 -1.346 -0.605
C -1.359 -0.304 -1.070
C -1.496 0.893 -0.135
C -1.876 0.597 1.289
O -1.348 2.021 -0.550
N -0.906 -2.368 -0.041
O 0.061 -3.308 0.357
H 0.991 2.681 0.188
H 1.367 2.258 1.873
H 2.650 2.209 0.645
H 2.614 0.349 -0.902
H 1.023 0.937 -1.408
H 1.650 -1.792 -0.164
H 1.315 -1.503 -1.865
H -1.084 0.075 -2.053
H -2.341 -0.775 -1.135
H -2.103 1.524 1.804
H -1.043 0.093 1.777
H -2.730 -0.078 1.322
H -0.481 -3.983 0.771

Bonds of each atom but hydrogen, with their lengths:
C1: O2 1.415, H12 1.092, H13 1.086, H14 1.093
O2: C1 1.415, C3 1.410
C3: O2 1.410, C4 1.514, H15 1.095, H16 1.097
C4: C3 1.514, C5 1.501, H17 1.087, H18 1.094
C5: C4 1.501, C6 1.503, N10 1.280
C6: C5 1.503, C7 1.525, H19 1.089, H20 1.091
C7: C6 1.525, C8 1.503, O9 1.211
C8: C7 1.503, H21 1.084, H22 1.089, H23 1.089
O9: C7 1.211
N10: C5 1.280, O11 1.406
O11: N10 1.406, H24 0.960

Double bonds: C5=N10, C7=O9

SMILES: COCC/C(CC(C)=O)=N\O